Deprotonation enthalpies of CN(C)c1cnccc1S(C)(=O)=O (computed, isolated molecules, 298.15 K, machine-learned potential, ±2 kJ/mol):

ion formed	atom	deprotonation enthalpy (kJ/mol)
[CH2-]S(=O)(=O)c1ccncc1N(C)C	C	1502.6